**Calculated vibrations (isolated molecules, harmonic)**

O=[N+]([O-])[C@@H]1CCCC[C@H](C/C=C/c2ncon2)C1, C12H17N3O3:

Harmonic vibrations (cm^-1): 21, 23, 31, 41, 90, 103, 111, 130, 161, 171, 229, 241, 259, 294, 320, 349, 368, 394, 429, 458, 520, 548, 562, 621, 725, 734, 746, 756, 779, 818, 844, 862, 888, 909, 914, 916, 940, 950, 975, 990, 997, 1006, 1032, 1040, 1064, 1072, 1087, 1129, 1148, 1150, 1159, 1184, 1212, 1248, 1251, 1282, 1295, 1303, 1311, 1320, 1323, 1334, 1341, 1358, 1375, 1392, 1393, 1395, 1401, 1405, 1406, 1423, 1481, 1490, 1494, 1497, 1510, 1516, 1522, 1588, 1608, 1720, 2998, 3016, 3020, 3028, 3030, 3040, 3056, 3067, 3069, 3077, 3080, 3085, 3100, 3114, 3154, 3187, 3276
Zero-point energy: 7.928 eV
Entropy at 298.15 K (vibrations below 60 cm^-1 counted as 60): 551.6 J/(mol K)
Rotational constants (GHz): 1.131, 0.136, 0.129

CN(C)NC(=S)Nc1ccc(C#N)cc1, C10H12N4S:

Harmonic vibrations (cm^-1): 18, 32, 68, 79, 83, 134, 138, 198, 248, 256, 269, 275, 327, 356, 410, 449, 466, 478, 487, 545, 550, 558, 619, 626, 654, 727, 736, 752, 803, 835, 862, 894, 958, 966, 993, 1036, 1040, 1058, 1122, 1138, 1190, 1198, 1212, 1228, 1260, 1284, 1289, 1329, 1345, 1376, 1440, 1443, 1465, 1491, 1498, 1502, 1517, 1526, 1547, 1584, 1629, 1661, 2278, 2988, 2993, 3099, 3104, 3144, 3156, 3175, 3206, 3212, 3246, 3486, 3514
Zero-point energy: 5.819 eV
Entropy at 298.15 K (vibrations below 60 cm^-1 counted as 60): 510.9 J/(mol K)
Rotational constants (GHz): 1.173, 0.240, 0.208

O=CN1CC[C@@H](F)C1, C5H8FNO:

Harmonic vibrations (cm^-1): 37, 138, 196, 239, 324, 393, 416, 518, 693, 765, 850, 878, 902, 941, 988, 1004, 1028, 1078, 1133, 1200, 1210, 1245, 1253, 1327, 1338, 1364, 1367, 1396, 1415, 1455, 1481, 1507, 1528, 1744, 2985, 3049, 3060, 3070, 3114, 3115, 3120, 3143
Zero-point energy: 3.596 eV
Entropy at 298.15 K (vibrations below 60 cm^-1 counted as 60): 356.8 J/(mol K)
Rotational constants (GHz): 4.321, 1.421, 1.222

N#CCOCc1ccc(C(F)(F)F)cc1, C10H8F3NO:

Harmonic vibrations (cm^-1): 8, 22, 33, 58, 118, 132, 187, 234, 257, 309, 347, 364, 377, 408, 418, 467, 524, 585, 594, 605, 644, 652, 747, 774, 832, 862, 868, 903, 944, 980, 997, 999, 1039, 1063, 1090, 1131, 1144, 1180, 1205, 1209, 1242, 1276, 1316, 1338, 1352, 1358, 1388, 1408, 1452, 1489, 1509, 1560, 1632, 1670, 2291, 3035, 3039, 3120, 3132, 3181, 3186, 3212, 3212
Zero-point energy: 4.507 eV
Entropy at 298.15 K (vibrations below 60 cm^-1 counted as 60): 487.2 J/(mol K)
Rotational constants (GHz): 1.401, 0.270, 0.253

COCSCF, C3H7FOS:

Harmonic vibrations (cm^-1): 60, 88, 144, 195, 226, 372, 411, 473, 708, 765, 905, 950, 1014, 1029, 1138, 1185, 1220, 1271, 1316, 1335, 1362, 1470, 1486, 1489, 1500, 1520, 3012, 3031, 3079, 3081, 3137, 3150, 3154
Zero-point energy: 2.807 eV
Entropy at 298.15 K (vibrations below 60 cm^-1 counted as 60): 362.5 J/(mol K)
Rotational constants (GHz): 5.395, 1.603, 1.459

CS(=O)(=O)[C@@]12CCCC[C@@]1(/N=N/c1c[nH]cn1)OCCC2, C13H20N4O3S:

Harmonic vibrations (cm^-1): 24, 45, 56, 68, 105, 143, 148, 172, 204, 223, 238, 243, 251, 281, 292, 320, 326, 338, 348, 360, 389, 398, 417, 464, 477, 500, 538, 546, 555, 566, 582, 619, 633, 658, 709, 737, 769, 788, 805, 848, 853, 858, 870, 885, 899, 906, 939, 944, 962, 974, 983, 987, 993, 1027, 1057, 1092, 1098, 1101, 1120, 1136, 1141, 1146, 1154, 1174, 1205, 1211, 1242, 1247, 1249, 1293, 1303, 1320, 1331, 1344, 1348, 1356, 1357, 1365, 1372, 1381, 1383, 1395, 1405, 1410, 1449, 1451, 1460, 1477, 1487, 1489, 1498, 1509, 1511, 1522, 1540, 1559, 1583, 3042, 3045, 3046, 3053, 3058, 3059, 3060, 3070, 3086, 3091, 3100, 3114, 3116, 3124, 3146, 3178, 3214, 3261, 3291, 3675
Zero-point energy: 9.259 eV
Entropy at 298.15 K (vibrations below 60 cm^-1 counted as 60): 575.7 J/(mol K)
Rotational constants (GHz): 0.638, 0.190, 0.174